**Calculated bond strengths of CS(=O)(=O)C=CC=CC1CC1 (gas phase, 298.15 K, ±0.5 kcal/mol)**

bond: radicals formed, bond dissociation enthalpy (kcal/mol)
C-C: [CH]=CS(C)(=O)=O + [CH]=CC1CC1, 119.1
C-C: [CH]=CC=CS(C)(=O)=O + [CH]1CC1, 113.9
C-H: CS(=O)(=O)[C]=CC=CC1CC1 + [H], 112.3
C-H: CS(=O)(=O)C=CC=CC1[CH]C1 + [H], 109.5
C-H: CS(=O)(=O)C=CC=[C]C1CC1 + [H], 109.2
C-H: CS(=O)(=O)C=C[C]=CC1CC1 + [H], 103.8
C-H: [CH2]S(=O)(=O)C=CC=CC1CC1 + [H], 103.7
C-H: CS(=O)(=O)C=[C]C=CC1CC1 + [H], 103.6
C-H: CS(=O)(=O)C=CC=C[C]1CC1 + [H], 90.8
C-S: C[S](=O)=O + [CH]=CC=CC1CC1, 85.1
C-S: [CH3] + O=[S](=O)C=CC=CC1CC1, 71.5